Computed reaction enthalpies from bond strengths (isolated molecules, 298.15 K, bond dissociation enthalpies in kJ/mol, ±2 kJ/mol)

FC(F)(F)CCc1cccc(S)c1 + hydrogen chloride (Cl) → FC(F)(F)CCc1cccc(Cl)c1 + hydrogen sulfide (S): ΔH 13 kJ/mol
  broken: C-S in FC(F)(F)CCc1cccc(S)c1 367, Cl-H in hydrogen chloride (Cl) 431
  formed: C-Cl in FC(F)(F)CCc1cccc(Cl)c1 405, S-H in hydrogen sulfide (S) 380

FC(F)(F)c1cccc(CCBr)c1 + chloromethane (CCl) → methane (C) + FC(F)(F)c1cccc(CCBr)c1Cl: ΔH -9 kJ/mol
  broken: H-C in FC(F)(F)c1cccc(CCBr)c1 478, C-Cl in chloromethane (CCl) 350
  formed: H-C in methane (C) 438, C-Cl in FC(F)(F)c1cccc(CCBr)c1Cl 399